Acidities of N#Cc1ccc(CC(=O)Cl)cc1, calculated (isolated molecules, 298.15 K, from a machine-learned potential, ±2 kJ/mol)

ion formed                 atom  deprotonation enthalpy (kJ/mol)
N#Cc1ccc([CH-]C(=O)Cl)cc1  C     1352